Calculated enthalpies of homolysis (gas phase, 298.15 K, from a machine-learned potential, ±0.6 kcal/mol):

**OCc1c(NC2CCCC3CCCC32)ccc2c1CCSC2**

| bond | radicals formed | enthalpy of homolysis (kcal/mol) |
| --- | --- | --- |
| C-N | [NH]c1ccc2c(c1CO)CCSC2 + [CH]1CCCC2CCCC12 | 71.5 |
| C-H | OCc1c(NC2CCCC3CCCC32)ccc2c1CCS[CH]2 + [H] | 80.2 |
| C-H | O[CH]c1c(NC2CCCC3CCCC32)ccc2c1CCSC2 + [H] | 80.3 |
| C-O | [OH] + [CH2]c1c(NC2CCCC3CCCC32)ccc2c1CCSC2 | 81.5 |
| C-H | OCc1c(NC2CCCC3CCCC32)ccc2c1[CH]CSC2 + [H] | 86.5 |
| N-H | OCc1c([N]C2CCCC3CCCC32)ccc2c1CCSC2 + [H] | 88.4 |
| C-H | OCc1c(NC2CCCC3CCCC32)ccc2c1C[CH]SC2 + [H] | 90.8 |
| C-H | OCc1c(N[C]2CCCC3CCCC23)ccc2c1CCSC2 + [H] | 91.4 |
| C-H | OCc1c(NC2CCCC3CCC[C]32)ccc2c1CCSC2 + [H] | 94.3 |
| C-H | OCc1c(NC2CCC[C]3CCCC32)ccc2c1CCSC2 + [H] | 95.0 |
| C-H | OCc1c(NC2CCCC3C[CH]CC32)ccc2c1CCSC2 + [H] | 96.0 |
| C-H | OCc1c(NC2CCCC3CC[CH]C32)ccc2c1CCSC2 + [H] | 96.4 |
| C-H | OCc1c(NC2CCCC3[CH]CCC32)ccc2c1CCSC2 + [H] | 97.6 |
| C-H | OCc1c(NC2CC[CH]C3CCCC32)ccc2c1CCSC2 + [H] | 98.6 |
| C-H | OCc1c(NC2C[CH]CC3CCCC32)ccc2c1CCSC2 + [H] | 98.7 |
| C-H | OCc1c(NC2[CH]CCC3CCCC32)ccc2c1CCSC2 + [H] | 99.3 |
| C-C | [CH2]O + [c]1c(NC2CCCC3CCCC32)ccc2c1CCSC2 | 99.5 |
| C-N | OCc1[c]ccc2c1CCSC2 + [NH]C1CCCC2CCCC12 | 100.3 |
| O-H | [O]Cc1c(NC2CCCC3CCCC32)ccc2c1CCSC2 + [H] | 105.4 |
| C-H | OCc1c(NC2CCCC3CCCC32)[c]cc2c1CCSC2 + [H] | 111.9 |
| C-H | OCc1c(NC2CCCC3CCCC32)c[c]c2c1CCSC2 + [H] | 112.3 |

**OCc1c(NO)ncn1CNC1CCC2CCSC21**

| bond | radicals formed | enthalpy of homolysis (kcal/mol) |
| --- | --- | --- |
| N-O | [NH]c1ncn(CNC2CCC3CCSC32)c1CO + [OH] | 47.4 |
| C-N | OCC1=C(NO)N=C[N]1 + [CH2]NC1CCC2CCSC21 | 64.8 |
| O-H | [O]Nc1ncn(CNC2CCC3CCSC32)c1CO + [H] | 72.6 |
| N-H | OCc1c([N]O)ncn1CNC1CCC2CCSC21 + [H] | 75.9 |
| C-N | [CH2]n1cnc(NO)c1CO + [NH]C1CCC2CCSC12 | 83.0 |
| C-O | [OH] + [CH2]c1c(NO)ncn1CNC1CCC2CCSC21 | 83.1 |
| C-N | [NH]Cn1cnc(NO)c1CO + [CH]1CCC2CCSC12 | 85.9 |
| C-H | O[CH]c1c(NO)ncn1CNC1CCC2CCSC21 + [H] | 86.5 |
| C-H | OCc1c(NO)ncn1CN[C]1CCC2CCSC12 + [H] | 91.4 |
| C-N | OCc1[c]ncn1CNC1CCC2CCSC21 + [NH]O | 91.8 |
| C-H | OCc1c(NO)ncn1CNC1CCC2C[CH]SC21 + [H] | 92.5 |
| C-H | OCc1c(NO)ncn1[CH]NC1CCC2CCSC21 + [H] | 93.1 |
| C-H | OCc1c(NO)ncn1CNC1CCC2CCS[C]21 + [H] | 95.9 |
| C-H | OCc1c(NO)ncn1CNC1C[CH]C2CCSC21 + [H] | 97.8 |
| C-H | OCc1c(NO)ncn1CNC1CC[C]2CCSC21 + [H] | 99.2 |
| C-H | OCc1c(NO)ncn1CNC1CCC2[CH]CSC21 + [H] | 99.3 |
| C-H | OCc1c(NO)ncn1CNC1[CH]CC2CCSC21 + [H] | 100.1 |
| N-H | OCc1c(NO)ncn1C[N]C1CCC2CCSC21 + [H] | 100.6 |
| C-C | [CH2]O + ONc1[c]n(CNC2CCC3CCSC32)cn1 | 103.7 |
| O-H | [O]Cc1c(NO)ncn1CNC1CCC2CCSC21 + [H] | 109.8 |
| C-H | OCc1c(NO)n[c]n1CNC1CCC2CCSC21 + [H] | 118.4 |

**OCc1cc(C(F)(F)F)nnc1C(F)(F)F**

| bond | radicals formed | enthalpy of homolysis (kcal/mol) |
| --- | --- | --- |
| C-H | O[CH]c1cc(C(F)(F)F)nnc1C(F)(F)F + [H] | 81.0 |
| C-O | [OH] + [CH2]c1cc(C(F)(F)F)nnc1C(F)(F)F | 82.3 |
| C-C | [CH2]O + FC(F)(F)c1[c]cc(C(F)(F)F)nn1 | 101.1 |
| C-C | OCc1[c]nnc(C(F)(F)F)c1 + F[C](F)F | 102.3 |
| C-C | OCc1c[c]nnc1C(F)(F)F + F[C](F)F | 103.8 |
| O-H | [O]Cc1cc(C(F)(F)F)nnc1C(F)(F)F + [H] | 106.2 |
| C-H | OCc1[c]c(C(F)(F)F)nnc1C(F)(F)F + [H] | 115.6 |
| C-F | OCc1cc([C](F)F)nnc1C(F)(F)F + [F] | 117.7 |
| C-F | OCc1cc(C(F)(F)F)nnc1[C](F)F + [F] | 118.4 |

**OCc1cc(O)c[nH]1**

| bond | radicals formed | enthalpy of homolysis (kcal/mol) |
| --- | --- | --- |
| O-H | [O]c1c[nH]c(CO)c1 + [H] | 78.3 |
| C-O | [OH] + [CH2]c1cc(O)c[nH]1 | 78.6 |
| C-H | O[CH]c1cc(O)c[nH]1 + [H] | 83.0 |
| N-H | OCC1=CC(O)=C[N]1 + [H] | 87.1 |
| O-H | [O]Cc1cc(O)c[nH]1 + [H] | 105.1 |
| C-C | [CH2]O + Oc1c[c][nH]c1 | 107.7 |
| C-O | OCc1c[c]c[nH]1 + [OH] | 112.4 |
| C-H | OCc1cc(O)[c][nH]1 + [H] | 115.2 |
| C-H | OCc1[c]c(O)c[nH]1 + [H] | 119.8 |

**OCc1cc2ccccc2cc1COC(F)(F)F**

| bond | radicals formed | enthalpy of homolysis (kcal/mol) |
| --- | --- | --- |
| C-O | [OH] + [CH2]c1cc2ccccc2cc1COC(F)(F)F | 81.1 |
| C-H | O[CH]c1cc2ccccc2cc1COC(F)(F)F + [H] | 84.6 |
| C-O | [CH2]c1cc2ccccc2cc1CO + [O]C(F)(F)F | 85.3 |
| C-H | OCc1cc2ccccc2cc1[CH]OC(F)(F)F + [H] | 86.0 |
| C-C | [CH2]O + FC(F)(F)OCc1[c]cc2ccccc2c1 | 100.2 |
| C-C | OCc1[c]cc2ccccc2c1 + [CH2]OC(F)(F)F | 103.8 |
| C-O | [O]Cc1cc2ccccc2cc1CO + F[C](F)F | 104.1 |
| O-H | [O]Cc1cc2ccccc2cc1COC(F)(F)F + [H] | 105.6 |
| C-H | OCc1cc2c[c]ccc2cc1COC(F)(F)F + [H] | 112.9 |
| C-H | OCc1cc2cc[c]cc2cc1COC(F)(F)F + [H] | 113.0 |
| C-H | OCc1[c]c2ccccc2cc1COC(F)(F)F + [H] | 113.1 |
| C-H | OCc1cc2[c]cccc2cc1COC(F)(F)F + [H] | 113.3 |
| C-H | OCc1cc2ccc[c]c2cc1COC(F)(F)F + [H] | 113.3 |
| C-H | OCc1cc2ccccc2[c]c1COC(F)(F)F + [H] | 113.3 |
| C-F | OCc1cc2ccccc2cc1CO[C](F)F + [F] | 128.1 |

**OCc1cc[nH]c1**

| bond | radicals formed | enthalpy of homolysis (kcal/mol) |
| --- | --- | --- |
| C-O | [OH] + [CH2]c1cc[nH]c1 | 82.0 |
| C-H | O[CH]c1cc[nH]c1 + [H] | 85.6 |
| N-H | OCC1=C[N]C=C1 + [H] | 94.2 |
| O-H | [O]Cc1cc[nH]c1 + [H] | 104.6 |
| C-C | [CH2]O + [c]1cc[nH]c1 | 105.2 |
| C-H | OCc1[c]c[nH]c1 + [H] | 119.1 |
| C-H | OCc1c[c][nH]c1 + [H] | 119.8 |
| C-H | OCc1[c][nH]cc1 + [H] | 119.9 |